Isomers, calculated (isolated molecules, 298.15 K)

C16H22N4O3S (±4 kJ/mol)

isomer                                                    ΔH relative to the lowest isomer listed (kJ/mol)
O=C(C[C@@H]1CCSN1)c1cncc(NCC2CCCC2)c1[N+](=O)[O-]         441.5
CO[C@@]1(S(=O)(=O)c2cnccn2)CCCc2n[nH]c(C(C)(C)C)c21       250.7
CO[C@@H]1CCC[C@H]1S(=O)(=O)N[C@@H](Cc1ccccc1)n1cnnc1      202.1
C=C(C(=O)OC)c1cncc(NC(=O)CCC[C@@H]2CCSCN2)n1              116.1
COC(=O)[C@@H]1CS[C@@]2(N(C)c3cc(N)ncc3C(N)=O)CCC[C@@H]12  0.0

C3H7NO2SSi (±0.8 kJ/mol)

isomer               ΔH relative to the lowest isomer listed (kJ/mol)
O=C(C[SiH3])O/N=C/S  11.3
O=C(C[SiH3])O/N=C\S  0.0